Heats of reaction (computed, isolated molecules, 298.15 K, machine-learned potential, ±3 kJ/mol)

reaction: heat of reaction (kJ/mol); Gibbs energy of reaction (kJ/mol)
CN(C=CCl)CCO + water (O) -> CN(CCO)C(O)CCl: -52.6; -3.1
CN(C)c1ccnc(F)c1 + chlorine (ClCl) -> CN(CCl)c1ccnc(F)c1 + hydrogen chloride (Cl): -132.4; -128.6
CC(C)(C)C1CC(C=O)CCC1=O + hydroxylamine (NO) -> CC(C)(C)C1CC(C=O)CCC1=NO + water (O): -38.3; -31.6